## Bonds broken and formed (computed, isolated molecules, 298.15 K, bond dissociation enthalpies in kJ/mol, machine-learned potential, ±2 kJ/mol)

NCC1CCC1C(=O)O + methane (C) → CCC1CCC1C(=O)O + ammonia (N)
Broken: C-N in NCC1CCC1C(=O)O 368, C-H in methane (C) 438
Formed: C-C in CCC1CCC1C(=O)O 373, N-H in ammonia (N) 449
ΔH = 806 - 822 = -16 kJ/mol

O=C(S)CC(F)(F)F + chlorine (ClCl) → O=C(S)C(Cl)C(F)(F)F + hydrogen chloride (Cl)
Broken: C-H in O=C(S)CC(F)(F)F 413, Cl-Cl in chlorine (ClCl) 242
Formed: C-Cl in O=C(S)C(Cl)C(F)(F)F 317, H-Cl in hydrogen chloride (Cl) 431
ΔH = 655 - 748 = -93 kJ/mol